# Electron affinities of radicals, calculated (gas phase, 298.15 K, from a machine-learned potential, ±0.02 eV)

radical: anion, electron affinity (eV)
COc1cc([NH])cc(SC)c1: COc1cc([NH-])cc(SC)c1, 1.840